**Torsional profiles (calculated, isolated molecules, the rest relaxed at each angle, atoms numbered as in the SMILES, hydrogens last, ±0.4 kJ/mol)**

COC(=N)CC#N

| C1-O2-C3-N4 angle (degrees) | energy (kJ/mol) |
| --- | --- |
| 0 | 0 |
| 60 | 28 |
| 120 | 44 |
| 180 | 38 |
| 240 | 44 |
| 300 | 28 |

C=C(C)/C=C/C=C=O

| C4-C5-C6-C7 angle (degrees) | energy (kJ/mol) |
| --- | --- |
| 0 | 6 |
| 60 | 14 |
| 120 | 19 |
| 180 | 0 |
| 240 | 19 |
| 300 | 14 |

CCc1ccc(C)cc1

| C1-C2-C3-C4 angle (degrees) | energy (kJ/mol) |
| --- | --- |
| 0 | 3 |
| 60 | 1 |
| 120 | 1 |
| 180 | 3 |
| 240 | 1 |
| 300 | 1 |

O=[N+]([O-])c1ccc([C@@H]2CCO2)cc1

| O1-N2-C4-C5 angle (degrees) | energy (kJ/mol) |
| --- | --- |
| 0 | 0 |
| 60 | 16 |
| 120 | 15 |
| 180 | 0 |
| 240 | 15 |
| 300 | 15 |

O=C(F)CS

| O1-C2-C4-S5 angle (degrees) | energy (kJ/mol) |
| --- | --- |
| 0 | 1 |
| 60 | 3 |
| 120 | 0 |
| 180 | 9 |
| 240 | 0 |
| 300 | 3 |